Proton affinity by substituent, computed (gas phase, 298.15 K, machine-learned potential, ±0.6 kcal/mol)

{"substituent": "bromo", "molecule": "N#Cc1ccc(COC(=S)CBr)cc1", "product": "N#Cc1ccc(COC(=[SH+])CBr)cc1", "proton_affinity_kcal_per_mol": 196.4}
{"substituent": "difluoromethyl", "molecule": "N#Cc1ccc(COC(=S)CC(F)F)cc1", "product": "N#Cc1ccc(COC(=[SH+])CC(F)F)cc1", "proton_affinity_kcal_per_mol": 197.3}
{"substituent": "methoxycarbonyl", "molecule": "COC(=O)CC(=S)OCc1ccc(C#N)cc1", "product": "COC(=O)CC(=[SH+])OCc1ccc(C#N)cc1", "proton_affinity_kcal_per_mol": 200.8}
{"substituent": "H", "molecule": "CC(=S)OCc1ccc(C#N)cc1", "product": "CC(=[SH+])OCc1ccc(C#N)cc1", "proton_affinity_kcal_per_mol": 201.3}
{"substituent": "dihydroxyboryl", "molecule": "N#Cc1ccc(COC(=S)CB(O)O)cc1", "product": "N#Cc1ccc(COC(=[SH+])CB(O)O)cc1", "proton_affinity_kcal_per_mol": 203.5}